# Effects of one substituent, computed (isolated molecules, 298.15 K, from a machine-learned potential, ±0.5 kcal/mol)

## Bond dissociation enthalpy

substituent,molecule,product,bond dissociation enthalpy (kcal/mol)
H,CC(=O)CCC(=O)OC(C)C,CC(=O)CC[C]=O + CC(C)[O],102.5
2-oxopropyl,CC(=O)CCC(=O)OC(C)CCC(C)=O,CC(=O)CC[C]=O + CC(=O)CCC(C)[O],101.9
2-thienyl,CC(=O)CCC(=O)OC(C)Cc1cccs1,CC(=O)CC[C]=O + CC([O])Cc1cccs1,103.0
benzyl,CC(=O)CCC(=O)OC(C)CCc1ccccc1,CC(=O)CC[C]=O + CC([O])CCc1ccccc1,102.7
tert-butyl,CC(=O)CCC(=O)OC(C)CC(C)(C)C,CC(=O)CC[C]=O + CC([O])CC(C)(C)C,101.9

## Deprotonation enthalpy

substituent,molecule,product,deprotonation enthalpy (kcal/mol)
trimethylsilyl,C[Si](C)(C)CC(=O)NCC1CO1,C[Si](C)(C)CC(=O)[N-]CC1CO1,353.3
H,CC(=O)NCC1CO1,CC(=O)[N-]CC1CO1,356.0
4-methoxyphenyl,COc1ccc(CC(=O)NCC2CO2)cc1,COc1ccc(CC(=O)[N-]CC2CO2)cc1,353.0
4-methylphenyl,Cc1ccc(CC(=O)NCC2CO2)cc1,Cc1ccc(CC(=O)[N-]CC2CO2)cc1,353.3
methoxymethyl,COCCC(=O)NCC1CO1,COCCC(=O)[N-]CC1CO1,354.7

## Imine formation with methylamine with CN

substituent,molecule,product,reaction enthalpy (kcal/mol)
methyl,Cc1cccc(C(=O)CCN)c1,CN=C(CCN)c1cccc(C)c1 + O,1.9
cyclopropyl,NCCC(=O)c1cccc(C2CC2)c1,CN=C(CCN)c1cccc(C2CC2)c1 + O,1.5
H,NCCC(=O)c1ccccc1,CN=C(CCN)c1ccccc1 + O,1.7
hydroxy,NCCC(=O)c1cccc(O)c1,CN=C(CCN)c1cccc(O)c1 + O,2.6
nitro,NCCC(=O)c1cccc([N+](=O)[O-])c1,CN=C(CCN)c1cccc([N+](=O)[O-])c1 + O,0.8